A distorted molecule: computed forces (eV/Å, ±0.009) and positions (Å); atoms in the order of the SMILES, hydrogens last

C=C[C@H](S/C=C\S)C(=O)OC

Energy above the relaxed shape: 5.177 eV

atom Fx Fy Fz x y z
C1 1.295 0.617 -0.842 -2.393 1.275 0.904
C2 -8.082 4.874 2.294 -1.268 0.370 0.730
C3 4.139 -1.976 -0.572 -0.318 0.886 -0.152
S4 -0.738 -1.436 -1.429 -0.208 -0.165 -1.614
C5 6.776 5.772 4.650 -0.455 -1.874 -0.920
C6 -0.211 -2.567 1.983 -0.952 -2.862 -1.541
S7 -2.775 -1.055 -3.065 -2.207 -2.674 -2.582
C8 0.621 -1.800 7.598 1.056 0.633 0.455
O9 -1.301 2.642 -5.646 1.284 -0.219 1.484
O10 0.911 -0.597 -0.936 1.883 1.645 0.377
C11 1.747 1.645 -12.018 3.198 1.416 1.012
H12 0.843 -0.452 -0.475 -3.254 1.112 1.585
H13 1.013 -3.131 1.149 -2.550 2.386 0.378
H14 1.140 -1.161 -0.011 -1.454 -0.489 1.315
H15 -0.169 0.070 -0.350 -0.417 1.932 -0.389
H16 -2.562 -0.037 -2.683 0.376 -1.969 0.032
H17 -0.824 -0.510 -1.499 -0.761 -3.700 -0.841
H18 0.342 -0.140 0.402 -2.135 -1.360 -2.866
H19 -0.919 1.095 0.642 3.706 0.480 0.633
H20 -0.518 0.818 9.126 3.168 1.540 1.922
H21 -0.730 -2.670 1.681 3.726 2.396 0.477